**Calculated reaction enthalpies from bond strengths (isolated molecules, 298.15 K, bond dissociation enthalpies in kJ/mol, ±2 kJ/mol)**

OCCc1conn1 + Br -> OCBr + Cc1conn1; broken C-C in OCCc1conn1 325.7, Br-H in Br 364.7; formed C-Br in OCBr 287.5, C-H in Cc1conn1 386.2; ΔH 690.4 - 673.7 = 16.7 kJ/mol